Enthalpies of homolysis of FC(F)C1CCCCC1, computed (gas phase, 298.15 K, ±2 kJ/mol)

bond	radicals formed	enthalpy of homolysis (kJ/mol)
C-F	[F] + F[CH]C1CCCCC1	508.3
C-C	F[CH]F + [CH]1CCCCC1	398.7
C-H	F[C](F)C1CCCCC1 + [H]	423.0
C-H	FC(F)[C]1CCCCC1 + [H]	412.4
C-H	FC(F)C1[CH]CCCC1 + [H]	417.6
C-H	FC(F)C1C[CH]CCC1 + [H]	413.6
C-H	FC(F)C1CC[CH]CC1 + [H]	415.3